## Isomers of C11H19NS, computed (isolated molecules, 298.15 K, ±0.2 kcal/mol)

| isomer | ΔH relative to the lowest isomer listed (kcal/mol) |
| --- | --- |
| C#C[C@@H]1CC[C@@](C(C)C)(N(C)C)S1 | 0.0 |
| C#C[C@@H]1CC[C@](C(C)C)(N(C)C)S1 | 0.2 |